# Conformers of CC(=O)N1CO[C@@H](F)[C@@H](C[C@H]2NCC[C@H]2C#N)C1, computed (isolated molecules, atoms numbered as in the SMILES, hydrogens last, ±0.4 kJ/mol)

conformer: shape | relative energy (kJ/mol)
1: C1-C2-N4-C5 -30°; C7-C9-C10-C11 -178°; C9-C10-C11-N12 52° | 0.00
2: C1-C2-N4-C5 -26°; C7-C9-C10-C11 -67°; C9-C10-C11-N12 70° | 0.76
3: C1-C2-N4-C5 -26°; C7-C9-C10-C11 -80°; C9-C10-C11-N12 62° | 4.73
4: C1-C2-N4-C5 -25°; C7-C9-C10-C11 -152°; C9-C10-C11-N12 -51° | 7.83
5: C1-C2-N4-C5 171°; C7-C9-C10-C11 -67°; C9-C10-C11-N12 70° | 8.66